# Calculated isomers (gas phase, 298.15 K, machine-learned potential, ±0.4 kcal/mol)

## C12H13NO4

{"isomer": "Nc1ccc(CC(=O)/C=C(\\O)CC(=O)O)cc1", "relative_enthalpy_kcal_per_mol": 0.0}
{"isomer": "Nc1ccc(CC(=O)/C=C(/O)CC(=O)O)cc1", "relative_enthalpy_kcal_per_mol": 6.1}

## C5H6ClNOS

{"isomer": "C[C@H](O)c1nscc1Cl", "relative_enthalpy_kcal_per_mol": 0.0}
{"isomer": "CCOc1sncc1Cl", "relative_enthalpy_kcal_per_mol": 13.5}

## C8H5F2N

{"isomer": "N#Cc1ccc(C(F)F)cc1", "relative_enthalpy_kcal_per_mol": 0.0}
{"isomer": "FCC#Cc1cnccc1F", "relative_enthalpy_kcal_per_mol": 46.2}